Relaxed molecules: computed positions (Å); atoms in the order of the SMILES, hydrogens last

atom,x (Å),y (Å),z (Å)
C1,-1.958,-1.672,1.282
C2,-0.487,-1.301,1.441
C3,0.371,-2.288,0.655
C4,-0.105,-1.357,2.918
C5,-0.247,0.142,0.970
N6,-0.511,0.404,-0.433
C7,-1.717,0.882,-0.825
O8,-2.021,1.188,-1.963
C9,0.578,0.367,-1.401
C10,1.438,1.602,-1.367
C11,2.077,2.058,-2.648
C12,0.941,2.844,-2.051
H13,-2.132,-2.686,1.643
H14,-2.265,-1.633,0.236
H15,-2.598,-0.997,1.852
H16,1.432,-2.042,0.734
H17,0.094,-2.300,-0.399
H18,0.232,-3.297,1.047
H19,-0.697,-0.652,3.503
H20,-0.278,-2.356,3.319
H21,0.950,-1.116,3.061
H22,0.790,0.418,1.174
H23,-0.874,0.807,1.569
H24,-2.427,0.962,0.012
H25,1.182,-0.520,-1.213
H26,0.122,0.268,-2.385
H27,2.019,1.746,-0.465
H28,3.070,2.477,-2.598
H29,1.871,1.480,-3.536
H30,-0.023,2.780,-2.532
H31,1.175,3.796,-1.599

SMILES: CC(C)(C)CN(C=O)CC1CC1

atom,x (Å),y (Å),z (Å)
O1,-2.376,-0.804,1.694
C2,-3.040,0.097,1.250
O3,-4.379,0.146,1.384
C4,-2.515,1.286,0.496
C5,-1.027,1.220,0.329
N6,-0.477,1.989,-0.799
C7,-0.423,0.512,-0.813
C8,0.880,-0.190,-0.646
C9,1.043,-1.139,0.362
C10,2.252,-1.808,0.516
C11,3.300,-1.517,-0.347
Cl12,4.813,-2.339,-0.155
C13,3.160,-0.579,-1.360
C14,1.944,0.079,-1.506
H15,-4.634,-0.645,1.876
H16,-3.004,1.327,-0.478
H17,-2.818,2.189,1.028
H18,-0.453,1.208,1.247
H19,0.437,2.343,-0.541
H20,-1.097,0.080,-1.544
H21,0.216,-1.350,1.028
H22,2.385,-2.542,1.297
H23,3.988,-0.371,-2.021
H24,1.824,0.812,-2.293

SMILES: O=C(O)C[C@@H]1N[C@H]1c1ccc(Cl)cc1